# Calculated tautomers (isolated molecules, 298.15 K, machine-learned potential, ±0.02 eV)

tautomer A: tautomer B, ΔH (A to B) (eV), ΔG (A to B) (eV)
- CC(=O)OC=C(O)C=CC=[N+]([O-])O: CC(=O)OCC(=O)C=CC[N+](=O)[O-], -0.525, -0.518
- C=C(O)OCC(O)=CC=C[N+](=O)[O-]: CC(=O)OCC(=O)C=CC[N+](=O)[O-], -1.327, -1.342
- CC(=O)OC=C(O)CC=C=[N+]([O-])O: CC(=O)OCC(=O)C=CC[N+](=O)[O-], -2.101, -2.083
- CC(=O)OCC(O)=CC=C[N+](=O)[O-]: CC(=O)OCC(=O)C=CC[N+](=O)[O-], -0.102, -0.128
- C=CC=C(C(O)=CCl)C1CCC1: C=CC=C(C(=O)CCl)C1CCC1, -0.249, -0.245